**Calculated electron affinities of radicals (isolated molecules, 298.15 K, from a machine-learned potential, ±2 kJ/mol)**

radical	anion	electron affinity (kJ/mol)
CN(C)c1cc(F)c([O])o1	CN(C)c1cc(F)c([O-])o1	134